Bonds broken and formed, calculated (isolated molecules, 298.15 K, bond dissociation enthalpies in kcal/mol, from a machine-learned potential, ±0.5 kcal/mol)

N#Cc1ccc(C(=O)O)s1 + Cl → N#Cc1sc(C(=O)O)cc1Cl + [H][H]: ΔH 18.3 kcal/mol
  broken: C-H in N#Cc1ccc(C(=O)O)s1 117.5, Cl-H in Cl 103.0
  formed: C-Cl in N#Cc1sc(C(=O)O)cc1Cl 98.1, H-H in [H][H] 104.1

CN=C(CCl)OC + C → CCN=C(CCl)OC + [H][H]: ΔH 10.4 kcal/mol
  broken: C-H in CN=C(CCl)OC 88.4, C-H in C 104.7
  formed: C-C in CCN=C(CCl)OC 78.6, H-H in [H][H] 104.1